Calculated effects of one substituent (gas phase, 298.15 K, machine-learned potential, ±0.6 kcal/mol):

Deprotonation enthalpy:

substituent,molecule,product,deprotonation enthalpy (kcal/mol)
methylsulfonyl,CC(=O)CC(=O)NCS(C)(=O)=O,CC(=O)CC(=O)[N-]CS(C)(=O)=O,335.8
carbamoyl,CC(=O)CC(=O)NCC(N)=O,CC(=O)CC(=O)[N-]CC(N)=O,340.6
mercapto,CC(=O)CC(=O)NCS,CC(=O)CC(=O)[N-]CS,344.1
methoxycarbonyl,COC(=O)CNC(=O)CC(C)=O,COC(=O)C[N-]C(=O)CC(C)=O,347.5
methoxy,COCNC(=O)CC(C)=O,COC[N-]C(=O)CC(C)=O,349.5
benzyl,CC(=O)CC(=O)NCCc1ccccc1,CC(=O)CC(=O)[N-]CCc1ccccc1,350.7
tert-butyl,CC(=O)CC(=O)NCC(C)(C)C,CC(=O)CC(=O)[N-]CC(C)(C)C,351.4
isopropyl,CC(=O)CC(=O)NCC(C)C,CC(=O)CC(=O)[N-]CC(C)C,352.9

Hydrolysis of the C(=O)-O bond with O:

substituent,molecule,product,reaction enthalpy (kcal/mol)
nitro,CC(=O)NC(N)C(=O)OC[N+](=O)[O-],CC(=O)NC(N)C(=O)O + O=[N+]([O-])CO,-3.3
methoxy,COCOC(=O)C(N)NC(C)=O,CC(=O)NC(N)C(=O)O + COCO,-3.0
trifluoromethyl,CC(=O)NC(N)C(=O)OCC(F)(F)F,CC(=O)NC(N)C(=O)O + OCC(F)(F)F,-1.5
carboxy,CC(=O)NC(N)C(=O)OCC(=O)O,CC(=O)NC(N)C(=O)O + O=C(O)CO,-1.4
ethynyl,C#CCOC(=O)C(N)NC(C)=O,C#CCO + CC(=O)NC(N)C(=O)O,-1.3
mercapto,CC(=O)NC(N)C(=O)OCS,CC(=O)NC(N)C(=O)O + OCS,0.4
H,COC(=O)C(N)NC(C)=O,CC(=O)NC(N)C(=O)O + CO,0.6
cyclopropyl,CC(=O)NC(N)C(=O)OCC1CC1,CC(=O)NC(N)C(=O)O + OCC1CC1,1.9

Proton affinity:

substituent,molecule,product,proton affinity (kcal/mol)
fluoro,Cc1cccc(S(=O)(=O)NCF)c1,Cc1cccc(S(=O)(=[OH+])NCF)c1,194.6
trifluoromethyl,Cc1cccc(S(=O)(=O)NCC(F)(F)F)c1,Cc1cccc(S(=O)(=[OH+])NCC(F)(F)F)c1,195.6
vinyl,C=CCNS(=O)(=O)c1cccc(C)c1,C=CCNS(=O)(=[OH+])c1cccc(C)c1,200.9
phenyl,Cc1cccc(S(=O)(=O)NCc2ccccc2)c1,Cc1cccc(S(=O)(=[OH+])NCc2ccccc2)c1,201.9
acetoxy,CC(=O)OCNS(=O)(=O)c1cccc(C)c1,CC(=O)OCNS(=O)(=[OH+])c1cccc(C)c1,203.4
methoxy,COCNS(=O)(=O)c1cccc(C)c1,COCNS(=O)(=[OH+])c1cccc(C)c1,203.7
methylsulfonyl,Cc1cccc(S(=O)(=O)NCS(C)(=O)=O)c1,Cc1cccc(S(=O)(=[OH+])NCS(C)(=O)=O)c1,205.4
acetyl,CC(=O)CNS(=O)(=O)c1cccc(C)c1,CC(=O)CNS(=O)(=[OH+])c1cccc(C)c1,208.1